**Conformers of COC[P@](C)[C@]1(OC)CN[C@H]2CCC[C@]21NN (computed, gas phase, atoms numbered as in the SMILES, hydrogens last, machine-learned potential, ±0.4 kJ/mol)**

conformer	shape	energy above the lowest (kJ/mol)
1	C1-O2-C3-P4 -179°; O2-C3-P4-C5 -170°; C3-P4-C6-O7 162°; P4-C6-O7-C8 57°; C14-C15-N16-N17 65°; hydrogen bond N16-H···O2 2.02 Å	0.00
2	C1-O2-C3-P4 174°; O2-C3-P4-C5 167°; C3-P4-C6-O7 57°; P4-C6-O7-C8 -95°; C14-C15-N16-N17 54°	8.50
3	C1-O2-C3-P4 -173°; O2-C3-P4-C5 42°; C3-P4-C6-O7 80°; P4-C6-O7-C8 -85°; C14-C15-N16-N17 47°	12.92
4	C1-O2-C3-P4 170°; O2-C3-P4-C5 33°; C3-P4-C6-O7 152°; P4-C6-O7-C8 58°; C14-C15-N16-N17 70°	12.97
5	C1-O2-C3-P4 73°; O2-C3-P4-C5 -165°; C3-P4-C6-O7 -179°; P4-C6-O7-C8 -63°; C14-C15-N16-N17 71°; hydrogen bond N16-H···O2 2.07 Å	18.56